Geometry and vibrations (calculated, isolated molecules, Å, at the energy minimum)

CSCOC(=O)[C@@H](O)Cl, C4H7ClO3S

Vibrational wavenumbers, cm⁻¹: 20, 54, 78, 98, 154, 172, 226, 274, 334, 350, 408, 488, 510, 648, 712, 732, 782, 812, 879, 938, 972, 984, 1047, 1148, 1226, 1284, 1303, 1326, 1366, 1382, 1455, 1474, 1479, 1486, 1792, 3060, 3098, 3155, 3161, 3162, 3174, 3734
Zero-point energy: 305 kJ/mol
Entropy at 298.15 K (vibrations below 60 cm^-1 counted as 60): 433.0 J/(mol K)
Rotational constants (GHz): 2.593, 0.564, 0.501

16
C4H7ClO3S
S -0.7355 1.9404 1.5308
H 0.0353 -2.7493 0.6861
H -0.8925 2.5180 -0.8043
H -0.0282 -2.1726 -2.0233
H -2.4171 2.7042 0.0825
H 1.1825 1.5059 0.1613
O 0.3365 -0.1912 -1.2332
C 0.4839 -0.8179 -0.2143
O -0.1630 -2.8187 -1.3166
C -1.5534 2.0623 -0.0724
H 1.4774 1.2861 1.9122
C 0.4775 -2.3376 -0.2134
C 0.7839 1.1190 1.0950
Cl 2.2247 -2.8203 -0.1618
O 0.6720 -0.3197 0.9988
H -1.8839 1.0915 -0.4273

CSCOC(=O)[C@@H](O)OC(C)=O, C6H10O5S

Vibrational wavenumbers, cm⁻¹: 18, 40, 55, 79, 84, 109, 130, 150, 163, 195, 255, 268, 309, 324, 387, 391, 491, 542, 599, 625, 704, 730, 790, 844, 879, 906, 960, 976, 986, 1023, 1031, 1065, 1073, 1167, 1244, 1264, 1287, 1318, 1352, 1371, 1400, 1420, 1472, 1476, 1479, 1483, 1486, 1488, 1798, 1808, 3052, 3065, 3078, 3108, 3141, 3143, 3146, 3154, 3183, 3755
Zero-point energy: 439 kJ/mol
Entropy at 298.15 K (vibrations below 60 cm^-1 counted as 60): 502.2 J/(mol K)
Rotational constants (GHz): 1.157, 0.582, 0.439

22
C6H10O5S
H -1.2279 -0.8427 -1.5998
H -1.6231 1.8991 -0.2788
H 1.3741 -3.2646 0.9654
H -0.6275 3.0434 -1.2057
H -2.8247 -0.1247 -1.2688
O 1.7056 -0.7287 0.6201
H -0.4072 -3.2097 0.8759
C -2.0451 -0.2588 -2.0149
C 0.5350 -1.3116 0.9512
C 0.5154 -2.7501 0.5410
C 1.8646 0.6328 1.0300
H 1.3013 1.1160 2.7761
H -2.4560 -0.7785 -2.8766
C -0.8708 1.9937 -1.0586
H 2.7454 0.9519 0.4766
H 0.5951 -2.8142 -0.5430
O 0.3122 1.2788 -0.6392
C 0.6698 1.4991 0.6237
O 0.1773 2.3083 1.3636
O 2.0975 0.7429 2.3770
S -1.4464 1.3351 -2.6036
O -0.3645 -0.7174 1.4884